Geometry (computed, isolated molecules, Å, at the energy minimum):

**FC(F)(F)C/N=C/S, C3H4F3NS**

12
C3H4F3NS
F -1.7235 -0.2889 1.2104
C -1.1157 -1.2288 0.4806
F -2.0712 -1.9837 -0.0778
F -0.4253 -2.0035 1.3131
C -0.2488 -0.6187 -0.5965
N 0.7981 0.1785 -0.0001
C 0.8093 1.4080 -0.3052
S 1.9860 2.5374 0.3115
H 0.1943 -1.4443 -1.1518
H -0.9116 -0.0544 -1.2601
H 0.0882 1.8730 -0.9828
H 2.6203 1.6254 1.0587

Rotational constants (GHz): 4.605, 0.698, 0.694

**FC(F)(F)C/N=C/c1ccncc1, C8H7F3N2**

20
C8H7F3N2
F 3.4147 -1.5680 -1.0832
C 3.0327 -1.7359 0.1803
F 3.3199 -0.6126 0.8442
F 3.7810 -2.7151 0.7042
C 1.5676 -2.0897 0.2984
N 0.7594 -1.0390 -0.2690
C -0.0983 -0.5007 0.4984
C -0.9768 0.5840 0.0382
C -1.9111 1.1358 0.9076
C -2.7291 2.1635 0.4496
N -2.6676 2.6594 -0.7860
C -1.7620 2.1209 -1.6128
C -0.9034 1.0925 -1.2573
H 1.4196 -3.0078 -0.2692
H 1.3637 -2.2827 1.3566
H -0.2242 -0.8172 1.5400
H -2.0051 0.7763 1.9235
H -3.4661 2.6079 1.1057
H -1.7265 2.5389 -2.6100
H -0.1885 0.6894 -1.9590

Rotational constants (GHz): 2.494, 0.306, 0.292

**FC(F)(F)C/N=C\c1ccncc1, C8H7F3N2**

20
C8H7F3N2
F -3.2406 2.3055 -0.4657
C -3.0362 1.2369 0.3181
F -4.1661 0.5341 0.3401
F -2.8100 1.6845 1.5546
C -1.8683 0.4363 -0.2097
N -1.6491 -0.6984 0.6565
C -0.4774 -1.1649 0.8244
C 0.8064 -0.7332 0.2218
C 0.9563 -0.3755 -1.1163
C 2.2165 -0.0110 -1.5763
N 3.3063 0.0309 -0.8074
C 3.1565 -0.3205 0.4722
C 1.9466 -0.7198 1.0234
H -1.0174 1.1160 -0.2924
H -2.1506 0.0999 -1.2079
H -0.3936 -1.9845 1.5354
H 0.1236 -0.4026 -1.8031
H 2.3565 0.2602 -2.6144
H 4.0494 -0.2857 1.0823
H 1.8912 -1.0084 2.0643

Rotational constants (GHz): 1.935, 0.357, 0.338

**FC(F)(F)O/C=N/COC(F)(F)F, C4H3F6NO2**

16
C4H3F6NO2
F -2.3101 3.4297 -0.8084
C -1.4270 2.6513 -0.2105
F -1.5921 2.7566 1.0979
F -0.2135 3.0746 -0.5223
O -1.6659 1.3835 -0.6625
C -0.8884 0.3527 -0.2116
N 0.0408 0.5059 0.6115
C 0.8106 -0.6155 1.0406
O 0.3998 -1.8819 0.4889
C 1.1725 -2.3547 -0.4997
F 0.6201 -3.4559 -0.9701
F 2.4083 -2.6437 -0.0855
F 1.3017 -1.4813 -1.5065
H -1.2138 -0.5681 -0.6786
H 0.7010 -0.7193 2.1155
H 1.8561 -0.4341 0.8014

Rotational constants (GHz): 2.198, 0.316, 0.308

**FC(F)(F)O/C=N\COC(F)(F)F, C4H3F6NO2**

16
C4H3F6NO2
F 2.6040 -1.0005 -2.1764
C 2.7493 -1.0136 -0.8552
F 3.0723 -2.2267 -0.4693
F 3.7428 -0.1822 -0.5553
O 1.5978 -0.6665 -0.2227
C 1.1113 0.6045 -0.4991
N 0.0423 1.0201 -0.0019
C -0.6864 0.1429 0.8754
O -1.8643 0.7927 1.3364
C -2.9607 0.6006 0.5873
F -3.3424 -0.6841 0.5741
F -3.9401 1.3174 1.1015
F -2.7906 0.9561 -0.6864
H 1.7196 1.2031 -1.1632
H -0.9435 -0.7944 0.3822
H -0.1114 -0.0695 1.7728

Rotational constants (GHz): 2.255, 0.274, 0.271

**FC(F)(F)O/C=N/COc1ccccc1, C9H8F3NO2**

23
C9H8F3NO2
F 2.5543 -0.4897 2.9711
C 1.6045 0.0977 3.6827
F 1.9746 1.3418 3.9399
F 1.4846 -0.5477 4.8302
O 0.3846 0.0309 3.0753
C 0.2131 0.6201 1.8481
N 1.1230 1.2351 1.2496
C 0.8314 1.8283 -0.0307
O -0.4577 1.5875 -0.5540
C -0.6697 0.3970 -1.2013
C -1.8842 0.2919 -1.8769
C -2.1950 -0.8751 -2.5564
C -1.3017 -1.9442 -2.5693
C -0.0977 -1.8317 -1.8900
C 0.2278 -0.6662 -1.1972
H -0.8053 0.4565 1.5160
H 1.5926 1.4956 -0.7367
H 0.9030 2.9072 0.0818
H -2.5608 1.1341 -1.8617
H -3.1371 -0.9495 -3.0807
H -1.5458 -2.8530 -3.0992
H 0.6008 -2.6562 -1.8847
H 1.1606 -0.6101 -0.6558

Rotational constants (GHz): 1.395, 0.273, 0.252